Conformers, computed (gas phase, atoms numbered as in the SMILES, hydrogens last, ±0.1 kcal/mol)

CC#CCC(=O)C(=O)CC(=O)O:

conformer,shape,relative energy (kcal/mol)
1,C3-C4-C5-O6 3°; C4-C5-C7-O8 23°; C5-C7-C9-C10 64°; C7-C9-C10-O11 8°; C9-C10-O12-H20 -179°,0.00
2,C3-C4-C5-O6 4°; C4-C5-C7-O8 25°; C5-C7-C9-C10 65°; C7-C9-C10-O11 6°; C9-C10-O12-H20 -179°,0.01
3,C3-C4-C5-O6 5°; C4-C5-C7-O8 28°; C5-C7-C9-C10 65°; C7-C9-C10-O11 5°; C9-C10-O12-H20 -180°,0.03
4,C3-C4-C5-O6 114°; C4-C5-C7-O8 -20°; C5-C7-C9-C10 -62°; C7-C9-C10-O11 -15°; C9-C10-O12-H20 179°,0.71

ON[C@@H]1[C@@H](O)[C@@H]2CNCC[C@H]21:

conformer,shape,relative energy (kcal/mol)
1,H12-O1-N2-C3 -125°; O1-N2-C3-C4 -55°; C3-C4-O5-H16 -62°; C4 on C6 equatorial; C3 on C11 equatorial,0.00
2,H12-O1-N2-C3 125°; O1-N2-C3-C4 45°; C3-C4-O5-H16 -168°; C4 on C6 equatorial; C3 on C11 equatorial,0.57
3,H12-O1-N2-C3 -124°; O1-N2-C3-C4 -175°; C3-C4-O5-H16 61°; C4 on C6 equatorial; C3 on C11 equatorial,0.69
4,H12-O1-N2-C3 126°; O1-N2-C3-C4 170°; C3-C4-O5-H16 -70°; C4 on C6 equatorial; C3 on C11 equatorial,1.14
5,H12-O1-N2-C3 -125°; O1-N2-C3-C4 -175°; C3-C4-O5-H16 -174°; C4 on C6 equatorial; C3 on C11 equatorial,1.45

ON[C@@H]1[C@@H](O)[C@H]2CNCC[C@@H]21:

conformer,shape,relative energy (kcal/mol)
1,H12-O1-N2-C3 128°; O1-N2-C3-C4 -84°; C3-C4-O5-H16 -72°; C4 on C6 equatorial; C3 on C11 equatorial,0.00
2,H12-O1-N2-C3 127°; O1-N2-C3-C4 -85°; C3-C4-O5-H16 170°; C4 on C6 equatorial; C3 on C11 equatorial,0.60
3,H12-O1-N2-C3 -124°; O1-N2-C3-C4 -61°; C3-C4-O5-H16 -75°; C4 on C6 equatorial; C3 on C11 equatorial,0.78
4,H12-O1-N2-C3 -120°; O1-N2-C3-C4 179°; C3-C4-O5-H16 -73°; C4 on C6 equatorial; C3 on C11 equatorial,0.85
5,H12-O1-N2-C3 -123°; O1-N2-C3-C4 179°; C3-C4-O5-H16 53°; C4 on C6 equatorial; C3 on C11 equatorial,1.46